Bonds broken and formed (calculated, gas phase, 298.15 K, bond dissociation enthalpies in kcal/mol, machine-learned potential, ±0.5 kcal/mol)

C=CCC(C)(C)C(C)=O + hydrogen sulfide (S) -> C=CS + CC(=O)C(C)(C)C: ΔH 3.7 kcal/mol
  broken: C-C in C=CCC(C)(C)C(C)=O 100.5, S-H in hydrogen sulfide (S) 90.9
  formed: C-S in C=CS 86.2, C-H in CC(=O)C(C)(C)C 101.5